## Isomers, computed (isolated molecules, 298.15 K)

### C12H16N2OS (±0.3 kcal/mol)

isomer: relative enthalpy (kcal/mol)
C#Cc1cc([C@@H](C)C/C=N\O)c([C@H](C)N)s1: 0.7
C#Cc1cc([C@@H](C)C/C=N/O)c([C@@H](C)N)s1: 1.1
C#Cc1cc([C@@H](C)C/C=N\O)c([C@@H](C)N)s1: 0.8
C#Cc1cc([C@@H](C)C/C=N/O)c([C@H](C)N)s1: 0.0

### C8H13NOS (±0.5 kcal/mol)

CC(=O)N[C@@H]1C=CCC[C@@H]1S: 0.0
COc1csc(C(C)(C)C)n1: 10.5
C=C[C@@H](CN)S/C=C\[C@@H]1CO1: 65.6
C[S@@](=O)[C@H]1CC[C@H](C#N)CC1: 19.7

### C13H12O (±0.6 kcal/mol)

C=Cc1cc2ccc(C3CC3)cc2o1: 40.1
Cc1ccc(-c2cccc(O)c2)cc1: 0.0
C#Cc1ccc2cc(C(C)C)oc2c1: 44.4
COc1cccc(-c2ccccc2)c1: 13.1
Oc1cccc(Cc2ccccc2)c1: 4.1
OCc1cccc(-c2ccccc2)c1: 7.8
C#Cc1cc2ccc(C(C)C)cc2o1: 48.3
C=Cc1ccc2cc(C3CC3)oc2c1: 41.3